# Computed reaction energies (gas phase, 298.15 K, ±0.03 eV)

reaction	reaction enthalpy (eV)	Gibbs energy of reaction (eV)
CS(=O)(=O)CC(=S)Br + chlorine, ClCl -> O=S(=O)(CCl)CC(=S)Br + hydrogen chloride, Cl	-0.985	-0.946
CS(=O)(=O)CC(=S)Br + chlorine, ClCl -> CS(=O)(=O)C(Cl)C(=S)Br + hydrogen chloride, Cl	-0.960	-0.930
CS(=O)(=O)CC(=S)Br + methane, C -> CC(=S)Br + dimethyl sulfone, CS(C)(=O)=O	-0.094	-0.187
CS(=O)(=O)CC(=S)Br + methane, C -> CCS(C)(=O)=O + S=CBr	0.138	0.031
C#CC1CCNCS1 + methane, C -> acetylene, C#C + CC1CCNCS1	0.180	0.186
C#CC1CCNCS1 + chlorine, ClCl -> C#CC1CCNC(Cl)S1 + hydrogen chloride, Cl	-1.333	-1.310
C#CC1CCNCS1 + hydrogen, [H][H] -> C=CC1CCNCS1	-1.758	-1.354
C#CC1CCNCS1 + hydrogen peroxide, OO -> C#CC1CCNCS1=O + water, O	-2.355	-2.286
CCN1CCC(C=O)CC1=O + chlorine, ClCl -> CCN1CCC(C=O)C(Cl)C1=O + hydrogen chloride, Cl	-1.157	-1.129
CCN1CCC(C=O)CC1=O + methylamine, CN -> CCN1CCC(C=NC)CC1=O + water, O	-0.249	-0.188
CCN1CCC(C=O)CC1=O + methanol, CO -> CCN1CCC(C(O)OC)CC1=O	-0.553	0.007
CCN1CCC(C=O)CC1=O + hydrogen, [H][H] -> CCN1CCC(CO)CC1=O	-0.781	-0.403